## Tautomeric equilibria (computed, gas phase, 298.15 K, ±1.9 kJ/mol)

| tautomer A | tautomer B | ΔH (A to B) (kJ/mol) | ΔG (A to B) (kJ/mol) |
| --- | --- | --- | --- |
| CC(=O)C1CC(=O)N(N)C1 | C=C(O)C1CC(=O)N(N)C1 | 44.1 | 46.6 |
| CC(=O)C1CC(=O)N(N)C1 | CC(O)=C1CC(=O)N(N)C1 | 37.7 | 37.0 |
| CC(=O)C1CC(=O)N(N)C1 | C=C(O)C1C=C(O)N(N)C1 | 138.0 | 144.8 |
| CC(=O)C1CC(=O)N(N)C1 | CC(=O)C1C=C(O)N(N)C1 | 93.2 | 96.4 |
| CC(=O)C1CC(=O)N(O)C1 | C=C(O)C1C=C(O)N(O)C1 | 134.5 | 137.7 |
| CC(=O)C1CC(=O)N(O)C1 | CC(=O)C1C=C(O)N(O)C1 | 88.0 | 88.9 |
| CC(=O)C1CC(=O)N(O)C1 | C=C(O)C1CC(=O)N(O)C1 | 43.5 | 46.4 |
| CC(=O)C1CC(=O)N(O)C1 | CC(O)=C1CC(=O)N(O)C1 | 38.5 | 38.4 |
| CC(=O)C1CC(=O)N(S(C)(=O)=O)C1 | CC(=O)C1C=C(O)N(S(C)(=O)=O)C1 | 66.8 | 67.6 |
| CC(=O)C1CC(=O)N(S(C)(=O)=O)C1 | CC(O)=C1C=C(O)N(S(C)(=O)=O)C1 | 100.3 | 99.7 |
| CC(=O)C1CC(=O)N(S(C)(=O)=O)C1 | C=C(O)C1C=C(O)N(S(C)(=O)=O)C1 | 121.5 | 125.3 |
| CC(=O)C1CC(=O)N(S(C)(=O)=O)C1 | CC(O)=C1CC(=O)N(S(C)(=O)=O)C1 | 39.5 | 37.3 |
| CC(=O)C1CC(=O)N(S)C1 | CC(O)=C1CC(=O)N(S)C1 | 42.4 | 41.1 |
| CC(=O)C1CC(=O)N(S)C1 | C=C(O)C1C=C(O)N(S)C1 | 136.6 | 141.8 |
| CC(=O)C1CC(=O)N(S)C1 | C=C(O)C1CC(=O)N(S)C1 | 43.1 | 45.9 |
| CC(=O)C1CC(=O)N(S)C1 | CC(O)=C1C=C(O)N(S)C1 | 116.5 | 118.2 |
| CC(=O)C1CNC(=O)C1 | C=C(O)C1C=C(O)NC1 | 150.4 | 154.4 |
| CC(=O)C1CNC(=O)C1 | C=C(O)C1CN=C(O)C1 | 92.0 | 95.3 |
| CC(=O)C1CNC(=O)C1 | CC(O)=C1C=C(O)NC1 | 135.2 | 135.3 |
| CC(=O)C1CNC(=O)C1 | CC(O)=C1CNC(=O)C1 | 37.9 | 37.7 |
| CC(=O)N1CC(C(=O)O)CC1=O | C=C(O)N1CC(=C(O)O)C=C1O | 278.3 | 276.6 |
| CC(=O)N1CC(C(=O)O)CC1=O | CC(=O)N1CC(=C(O)O)CC1=O | 101.3 | 98.5 |
| CC(=O)N1CC(C(=O)O)CC1=O | CC(=O)N1CC(C(=O)O)C=C1O | 71.7 | 73.0 |
| CC(=O)N1CC(C(=O)O)CC1=O | CC(=O)N1CC(=C(O)O)C=C1O | 161.4 | 157.0 |
| CC(=O)N1CC(C(F)(F)F)CC1=O | C=C(O)N1CC(C(F)(F)F)CC1=O | 71.4 | 74.1 |
| CC(=O)N1CC(C(F)(F)F)CC1=O | C=C(O)N1CC(C(F)(F)F)C=C1O | 185.8 | 187.3 |
| CC(=O)N1CC(C(F)(F)F)CC1=O | CC(=O)N1CC(C(F)(F)F)C=C1O | 71.9 | 73.0 |
| CC(=O)N1CC(C)CC1=O | CC(=O)N1CC(C)C=C1O | 80.9 | 80.2 |
| CC(=O)N1CC(C)CC1=O | C=C(O)N1CC(C)C=C1O | 194.0 | 195.7 |
| CC(=O)N1CC(C)CC1=O | C=C(O)N1CC(C)CC1=O | 70.7 | 73.5 |